Isomers (calculated, isolated molecules, 298.15 K):

C16H16FN3O4 (±0.015 eV)

isomer: ΔH relative to the lowest isomer listed (eV)
COC(=O)c1coc(C(=O)[C@H](F)c2ccccc2N[C@@H]2CCN2)n1: 0.000
COC(=O)c1coc(C(=O)[C@H](F)c2ccccc2N[C@H]2CCN2)n1: 0.027

C12H22BN3O3S (±0.04 eV)

CCO[C@H](CCc1ncc(B(O)O)s1)[C@@H]1CCNCN1: 0.000
CCOC[C@H]1CCCC[C@]1(SCc1c[nH]nn1)B(O)O: 0.680

C19H33N3O2 (±0.04 eV)

CC(=O)Nc1ccc(N(O)C(C)(C)C)c([C@](C)(CN)C(C)(C)C)c1: 0.000
CC(C)[C@H]1NC[C@H]1C#C[C@@H]1[C@H](CN)O[C@H](C(C)(C)C)C[C@@H]1C(N)=O: 0.247

C11H11NO (±0.02 eV)

C[C@H](C=O)Cc1ccc(C#N)cc1: 0.000
C[C@H](CC=O)c1ccc(C#N)cc1: 0.018
CC[C@H](C=O)c1ccc(C#N)cc1: 0.044
N#CC[C@H](CC=O)c1ccccc1: 0.065
N#C[C@H](CC=O)Cc1ccccc1: 0.091
N#C[C@H](C=O)CCc1ccccc1: 0.180

C17H14N6S (±0.04 eV)

NNc1ccccc1CSc1ncc2cc3ccncc3nc2n1: 0.000
c1cc(Cc2ccc3ccncc3n2)cc(SCc2nnn[nH]2)c1: 0.221

C6H11O2PS (±0.02 eV)

CC(=O)OCC(=S)P(C)C: 0.000
CP(C)[C@H](O)/C=C/C(=O)S: 0.348